Computed positions (Å), a relaxed molecule. Atoms in no particular order

atom	x (Å)	y (Å)	z (Å)
O1	-1.354	1.888	-0.964
H2	-1.327	-0.615	-2.644
H3	2.613	0.550	2.780
N4	0.501	0.566	0.396
H5	-1.643	-1.012	1.197
H6	-2.318	-2.481	0.449
S7	-0.399	-1.757	-0.686
O8	-1.597	0.334	-2.536
H9	0.946	-0.062	-1.546
H10	1.364	1.770	2.454
O11	2.539	-0.394	0.284
C12	1.792	0.389	0.834
H13	-2.604	-0.897	-0.319
C14	-1.902	-1.496	0.258
H15	-0.028	1.376	0.683
C16	0.103	0.009	-0.851
C17	2.192	1.212	2.028
O18	-0.824	-2.128	-2.076
C19	-1.023	0.841	-1.458
H20	2.972	1.905	1.719

Bonds of each atom but hydrogen, with their lengths:
O1: C19 1.204
N4: C12 1.375, H15 1.009, C16 1.423
S7: C14 1.794, C16 1.843, O18 1.500
O8: H2 0.993, C19 1.322
O11: C12 1.214
C12: N4 1.375, O11 1.214, C17 1.504
C14: H5 1.088, H6 1.086, S7 1.794, H13 1.088
C16: N4 1.423, S7 1.843, H9 1.095, C19 1.526
C17: H3 1.087, H10 1.086, C12 1.504, H20 1.088
O18: S7 1.500
C19: O1 1.204, O8 1.322, C16 1.526

Double bonds: O1=C19, S7=O18, O11=C12

SMILES: CC(=O)N[C@H](C(=O)O)[S@@](C)=O

Atoms in the order of the SMILES: C17, C12, O11, N4, C16, C19, O1, O8, S7, C14, O18